Distorted molecules: calculated positions (Å) and forces (eV/Å, ±0.009); atoms in the order of the SMILES, hydrogens last

COCC(=O)N(C)CO

Energy above the relaxed shape: 1.372 eV

20
positions, forces
C 1.899 -1.493 0.525 2.216 1.289 2.363
O 1.585 -0.197 0.974 -0.532 2.103 -0.269
C 1.514 0.790 -0.100 -3.449 -1.161 1.125
C 0.305 0.439 -1.064 0.394 0.272 1.701
O 0.499 0.056 -2.192 0.328 -0.099 -0.742
N -0.924 0.491 -0.482 0.177 1.374 0.785
C -2.071 0.054 -1.211 -1.476 -1.977 -1.528
C -1.120 0.923 0.909 -7.025 -6.965 -2.336
O -1.198 -0.287 1.766 0.033 1.845 -0.722
H 2.911 -1.491 0.166 0.312 -0.055 -1.152
H 1.170 -1.852 -0.098 -1.523 -1.269 -1.656
H 2.038 -2.022 1.453 -0.666 -0.731 0.216
H 1.384 1.803 0.306 0.499 -0.565 0.038
H 2.298 0.639 -0.726 2.754 0.156 -1.591
H -2.912 0.830 -1.346 1.517 -1.030 0.293
H -2.494 -0.883 -0.721 0.217 1.340 -0.282
H -1.720 -0.359 -2.228 -0.540 1.136 1.473
H -2.174 1.316 0.975 1.260 -0.094 -0.083
H -0.476 1.545 1.206 5.076 4.629 2.283
H -0.278 -0.528 1.866 0.428 -0.198 0.084

Bond to hydrogen, length, relaxed length, force on H away from its neighbour:
C1–H10 1.074 1.092 0.679
C1–H11 1.024 1.093 2.537
C1–H12 1.077 1.086 0.459
C3–H13 1.099 1.089 -0.566
C3–H14 1.015 1.090 3.087
C7–H15 1.152 1.089 -1.835
C7–H16 1.139 1.089 -1.304
C7–H17 1.152 1.083 -1.872
C8–H18 1.127 1.087 -1.216
C8–H19 0.943 1.088 7.236
O9–H20 0.956 0.963 0.470

Cc1ccc([C@H]2[C@H]3C=CC=C[C@H]32)cc1

Energy above the relaxed shape: 1.670 eV

28
positions, forces
C 0.369 -3.757 1.700 1.070 -0.658 0.596
C 0.127 -2.543 0.882 -3.997 0.592 4.374
C -0.963 -1.680 1.250 -0.656 -3.238 2.505
C -1.350 -0.616 0.528 1.250 1.942 -2.000
C -0.622 -0.215 -0.593 2.801 -3.202 -1.477
C -1.013 0.916 -1.492 2.945 0.061 1.262
C -1.127 2.300 -0.945 0.685 -1.282 -1.488
C -0.779 2.559 0.395 -2.077 1.781 3.180
C 0.421 2.477 0.949 2.175 -0.824 -1.055
C 1.563 2.137 0.071 -1.955 0.819 0.537
C 1.419 2.067 -1.245 0.260 -1.017 -2.269
C 0.102 1.968 -1.880 -1.858 0.241 -1.034
C 0.545 -1.157 -0.957 -3.767 5.017 0.315
C 0.866 -2.166 -0.130 3.314 -1.022 -3.521
H 0.080 -3.687 2.789 0.367 0.103 -1.292
H -0.136 -4.615 1.262 -0.296 -0.087 0.066
H 1.447 -4.002 1.588 -0.510 0.024 0.520
H -1.641 -1.970 2.153 1.515 0.416 -1.571
H -2.078 0.082 0.805 -1.363 0.424 0.785
H -1.644 0.667 -2.286 -0.850 -0.193 -1.048
H -1.967 2.789 -1.337 -0.780 1.034 -0.440
H -1.598 2.980 1.046 0.814 -0.446 -0.758
H 0.694 2.758 1.952 -0.514 -0.032 0.232
H 2.515 2.244 0.435 2.130 -0.020 1.080
H 2.298 1.990 -1.948 -0.951 0.233 1.007
H -0.002 2.347 -2.934 0.263 -0.522 1.224
H 1.154 -0.861 -1.783 0.282 -0.031 -0.419
H 1.733 -2.735 -0.500 -0.297 -0.112 0.690

Bond to hydrogen, length, relaxed length, force on H away from its neighbour:
C1–H15 1.129 1.089 -1.334
C1–H16 1.088 1.092 0.179
C1–H17 1.111 1.089 -0.552
C3–H18 1.166 1.082 -2.201
C4–H19 1.046 1.083 1.440
C6–H20 1.044 1.082 1.356
C7–H21 1.048 1.081 1.272
C8–H22 1.128 1.082 -1.195
C9–H23 1.077 1.081 0.077
C10–H24 1.025 1.080 2.360
C11–H25 1.128 1.083 -1.384
C12–H26 1.125 1.081 -1.347
C13–H27 1.068 1.083 0.476
C14–H28 1.101 1.082 -0.408

C/N=C(\[SiH3])CC(F)F

Energy above the relaxed shape: 0.444 eV

17
positions, forces
C -2.127 -1.179 0.205 -0.987 -2.045 1.053
N -0.698 -1.233 0.398 0.164 0.179 -0.510
C 0.010 -0.384 -0.248 1.069 0.304 1.340
Si -0.644 1.075 -1.249 0.606 0.547 -1.092
C 1.548 -0.415 0.053 -2.075 -0.919 0.245
C 1.859 0.472 1.253 1.552 1.013 -3.934
F 3.208 0.480 1.440 -0.308 0.294 0.192
F 1.447 1.772 0.976 0.405 -0.633 0.184
H -2.450 -2.175 -0.269 0.342 1.380 0.822
H -2.491 -0.393 -0.427 -0.172 0.577 -0.343
H -2.613 -1.096 1.229 0.479 -0.182 -1.317
H -1.428 2.053 -0.472 -0.034 -0.167 0.101
H 0.505 1.808 -1.917 -0.429 -0.392 0.500
H -1.430 0.541 -2.374 -0.237 0.025 0.022
H 2.020 -0.135 -0.869 0.841 0.406 -0.018
H 1.760 -1.472 0.295 0.193 0.595 0.006
H 1.396 0.196 2.106 -1.409 -0.981 2.753

Bond to hydrogen, length, relaxed length, force on H away from its neighbour:
C1–H9 1.149 1.090 -1.631
C1–H10 1.072 1.094 0.684
C1–H11 1.137 1.089 -1.405
Si4–H12 1.475 1.473 -0.039
Si4–H13 1.518 1.473 -0.734
Si4–H14 1.473 1.476 0.101
C5–H15 1.073 1.090 0.491
C5–H16 1.105 1.088 -0.531
C6–H17 1.009 1.088 3.242

CCc1ccc(C(C)C)s1

Energy above the relaxed shape: 0.932 eV

24
positions, forces
C -2.310 -2.270 -1.907 3.557 -5.089 3.546
C -2.657 -1.374 -0.801 -1.003 1.755 0.167
C -1.526 -0.781 -0.022 0.098 -0.157 -0.184
C -1.241 -0.928 1.304 -0.034 -0.014 -0.024
C -0.057 -0.243 1.705 -0.045 -0.017 0.017
C 0.554 0.422 0.683 0.040 0.027 -0.008
C 1.792 1.269 0.739 -0.018 -0.019 -0.019
C 2.851 0.800 -0.256 -0.033 0.010 0.013
C 1.468 2.747 0.525 0.028 0.003 0.008
S -0.330 0.203 -0.786 0.004 0.004 -0.014
H -1.674 -3.238 -1.300 -1.505 2.271 -1.596
H -3.057 -2.856 -2.334 -1.568 -0.224 -1.015
H -1.528 -2.000 -2.544 0.678 1.030 -1.264
H -3.353 -1.815 -0.086 0.064 -0.147 -0.170
H -3.202 -0.585 -1.324 -0.268 0.583 0.558
H -1.862 -1.509 1.971 0.006 -0.013 0.005
H 0.329 -0.240 2.714 -0.005 0.003 -0.011
H 2.189 1.146 1.750 0.006 0.003 0.002
H 3.098 -0.249 -0.103 0.004 -0.019 0.001
H 2.491 0.916 -1.280 0.004 -0.002 0.000
H 3.760 1.392 -0.151 0.020 0.009 -0.004
H 0.734 3.095 1.250 -0.012 0.008 0.011
H 1.058 2.906 -0.472 0.000 0.004 -0.016
H 2.369 3.354 0.623 -0.015 -0.010 -0.003

Bond to hydrogen, length, relaxed length, force on H away from its neighbour:
C1–H11 1.308 1.090 -3.154
C1–H12 1.041 1.090 1.668
C1–H13 1.044 1.090 1.545
C2–H14 1.091 1.091 -0.093
C2–H15 1.092 1.092 0.288
C4–H16 1.081 1.081 0.007
C5–H17 1.080 1.080 -0.012
C7–H18 1.093 1.093 0.004
C8–H19 1.088 1.088 0.019
C8–H20 1.092 1.092 -0.002
C8–H21 1.090 1.090 0.021
C9–H22 1.089 1.089 0.018
C9–H23 1.090 1.090 0.015
C9–H24 1.091 1.091 -0.018

O=C(O)/C=C/[SiH3]

Energy above the relaxed shape: 0.540 eV

12
positions, forces
O 1.573 -2.057 0.133 0.029 0.006 0.016
C 1.627 -0.891 0.427 0.032 -0.033 -0.010
O 2.717 -0.327 0.986 -0.019 0.025 0.002
C 0.543 0.103 0.235 -0.058 -0.344 -0.095
C -0.626 -0.260 -0.306 -0.348 -3.459 -0.949
Si -2.031 0.927 -0.576 -0.044 -0.106 -0.043
H 3.370 -1.031 1.076 0.011 -0.013 0.001
H 0.751 1.115 0.554 -0.034 0.034 -0.004
H -0.735 -1.515 -0.643 0.406 3.892 1.074
H -3.223 0.477 0.165 0.005 -0.001 0.008
H -2.367 0.993 -2.010 0.006 0.004 -0.002
H -1.616 2.259 -0.095 0.014 -0.005 0.002

Bond to hydrogen, length, relaxed length, force on H away from its neighbour:
O3–H7 0.964 0.964 0.017
C4–H8 1.081 1.081 0.024
C5–H9 1.304 1.087 -4.057
Si6–H10 1.474 1.474 0.000
Si6–H11 1.474 1.474 0.001
Si6–H12 1.476 1.476 0.000

COO/C=C\CC(C)C

Energy above the relaxed shape: 0.355 eV

23
positions, forces
C -1.807 2.631 0.378 0.192 -0.222 1.130
O -0.668 3.358 -0.067 -0.940 0.163 -0.035
O 0.138 2.382 -0.758 0.065 0.255 -0.122
C 1.058 1.989 0.170 -0.219 -2.347 -1.306
C 1.482 0.718 0.145 1.779 0.559 1.643
C 1.041 -0.356 -0.741 0.034 -1.212 -0.542
C 0.598 -1.603 0.015 -0.148 -0.837 1.978
C -0.631 -1.326 0.885 -1.019 1.225 -0.743
C 0.273 -2.761 -0.875 0.661 -0.691 -2.148
H -1.500 1.826 1.084 -0.168 0.542 -0.362
H -2.468 3.339 0.889 0.382 -0.009 -0.066
H -2.361 2.182 -0.424 -0.075 -0.131 -0.657
H 1.392 2.742 0.795 0.658 1.228 1.148
H 2.324 0.437 0.846 -1.044 0.552 -0.740
H 1.860 -0.690 -1.405 -0.256 0.417 0.081
H 0.210 -0.023 -1.346 -0.189 0.085 -0.385
H 1.392 -1.968 0.734 -0.421 0.657 -0.750
H -1.511 -0.955 0.256 1.070 -0.626 0.612
H -0.962 -2.172 1.467 -0.021 -0.453 -0.053
H -0.445 -0.529 1.594 0.168 0.237 0.167
H -0.036 -3.695 -0.392 0.073 0.430 0.268
H -0.512 -2.491 -1.594 -0.083 0.000 0.246
H 1.137 -3.027 -1.540 -0.496 0.178 0.636

Bond to hydrogen, length, relaxed length, force on H away from its neighbour:
C1–H10 1.114 1.091 -0.667
C1–H11 1.095 1.087 -0.267
C1–H12 1.073 1.089 0.585
C4–H13 1.034 1.081 1.801
C5–H14 1.131 1.084 -1.373
C6–H15 1.106 1.094 -0.364
C6–H16 1.080 1.092 0.387
C7–H17 1.132 1.095 -0.984
C8–H18 1.144 1.093 -1.363
C8–H19 1.079 1.089 0.333
C8–H20 1.083 1.089 0.313
C9–H21 1.096 1.089 -0.269
C9–H22 1.098 1.092 -0.102
C9–H23 1.122 1.091 -0.801